**Reaction energies, calculated (isolated molecules, 298.15 K, machine-learned potential, ±2 kJ/mol)**

reaction	type	reaction enthalpy (kJ/mol)
C=CCC(CCl)OC + hydrogen chloride (Cl) = C=CCC(C)OC + chlorine (ClCl)	reverse of the chlorination of a saturated carbon	116.5
CC(CC(Br)CBr)ON=O = C=CCC(C)ON=O + bromine (BrBr)	reverse of the addition of bromine to the C=C bond	125.9
CC(O)CC(C)S = C=CCC(C)S + water (O)	reverse of the addition of water to the C=C bond	51.5
CSC(C)CC(Br)CBr = C=CCC(C)SC + bromine (BrBr)	reverse of the addition of bromine to the C=C bond	123.0
C=CCC(C)N + 2 water (O) = C=CCC(C)[N+](=O)[O-] + 3 hydrogen ([H][H])	reverse of the reduction of the nitro group with hydrogen	428.7
CC(C)CBr + acetaldehyde (CC=O) = CC(=O)C(C)CBr + methane (C)	reverse of the exchange of groups with methane	-35.2